# Computed conformers (isolated molecules, atoms numbered as in the SMILES, hydrogens last, machine-learned potential, ±0.004 eV)

## CC(=O)N[C@@H](N[C@H]1CCSCS1)c1nc(O)n(C)n1

conformer  shape                                                                                                       relative energy (eV)
1          C1-C2-N4-C5 -10°; C2-N4-C5-N6 135°; N4-C5-N6-C7 -51°; C5-N6-C7-C8 168°; N4-C5-C13-N14 89°; N6 on C7 axial   0.000
2          C1-C2-N4-C5 -177°; C2-N4-C5-N6 69°; N4-C5-N6-C7 -175°; C5-N6-C7-C8 51°; N4-C5-C13-N14 -33°; N6 on C7 axial  0.000
3          C1-C2-N4-C5 172°; C2-N4-C5-N6 100°; N4-C5-N6-C7 -76°; C5-N6-C7-C8 168°; N4-C5-C13-N14 -174°                 0.014
4          C1-C2-N4-C5 -170°; C2-N4-C5-N6 60°; N4-C5-N6-C7 72°; C5-N6-C7-C8 170°; N4-C5-C13-N14 166°                   0.025
5          C1-C2-N4-C5 -176°; C2-N4-C5-N6 67°; N4-C5-N6-C7 179°; C5-N6-C7-C8 142°; N4-C5-C13-N14 -38°                  0.090

## CC(=O)N[C@@H]1CCC[C@@H]2S[C@@]3(C(C)C)C[C@@H]3C[C@H]21

conformer  shape                                                     relative energy (eV)
1          C1-C2-N4-C5 177°; C2-N4-C5-C6 -124°; S10-C11-C12-C13 66°  0.000
2          C1-C2-N4-C5 176°; C2-N4-C5-C6 70°; S10-C11-C12-C13 -172°  0.049
3          C1-C2-N4-C5 -178°; C2-N4-C5-C6 69°; S10-C11-C12-C13 -46°  0.069
4          C1-C2-N4-C5 -7°; C2-N4-C5-C6 -98°; S10-C11-C12-C13 67°    0.122
5          C1-C2-N4-C5 -10°; C2-N4-C5-C6 -95°; S10-C11-C12-C13 -46°  0.158

## CC(=O)N[C@@H]1CCC[C@@H]2S[C@@]3(C(C)C)C[C@H]3C[C@@H]21

conformer  shape                                                       relative energy (eV)
1          C1-C2-N4-C5 -177°; C2-N4-C5-C6 -158°; S10-C11-C12-C13 57°   0.000
2          C1-C2-N4-C5 175°; C2-N4-C5-C6 -83°; S10-C11-C12-C13 58°     0.025
3          C1-C2-N4-C5 176°; C2-N4-C5-C6 -87°; S10-C11-C12-C13 61°     0.053
4          C1-C2-N4-C5 -176°; C2-N4-C5-C6 -158°; S10-C11-C12-C13 -77°  0.077
5          C1-C2-N4-C5 12°; C2-N4-C5-C6 -152°; S10-C11-C12-C13 57°     0.104

## CC(=O)N[C@@H]1CCC[C@@H]2S[C@]3(C(C)C)C[C@@H]3C[C@@H]21

conformer  shape                                                        relative energy (eV)
1          C1-C2-N4-C5 179°; C2-N4-C5-C6 -160°; S10-C11-C12-C13 64°     0.000
2          C1-C2-N4-C5 174°; C2-N4-C5-C6 -87°; S10-C11-C12-C13 64°      0.046
3          C1-C2-N4-C5 -177°; C2-N4-C5-C6 -160°; S10-C11-C12-C13 -165°  0.082
4          C1-C2-N4-C5 -180°; C2-N4-C5-C6 -158°; S10-C11-C12-C13 60°    0.105

## O[C@@H]1CSCS1

conformer  shape             relative energy (eV)
1          H7-O1-C2-C3 61°   0.000
2          H7-O1-C2-C3 169°  0.086
3          H7-O1-C2-C3 -47°  0.203

## C[Si](C)(C)[C@@H]1N[C@@H]2SCCC[C@@H]2[C@@H]1OCc1cncnn1

conformer  shape                                                                                                                      relative energy (eV)
1          C1-Si2-C5-N6 -57°; C12-C13-O14-C15 99°; C13-O14-C15-C16 -72°; O14-C15-C16-C17 -78°; N6 on C7 axial; C13 on C12 equatorial  0.000
2          C1-Si2-C5-N6 -80°; C12-C13-O14-C15 96°; C13-O14-C15-C16 -161°; O14-C15-C16-C17 24°                                         0.138
3          C1-Si2-C5-N6 171°; C12-C13-O14-C15 97°; C13-O14-C15-C16 -163°; O14-C15-C16-C17 19°                                         0.170
4          C1-Si2-C5-N6 52°; C12-C13-O14-C15 93°; C13-O14-C15-C16 84°; O14-C15-C16-C17 76°                                            0.199